Enthalpies of isomers of C14H11ClFN (calculated, gas phase, 298.15 K, ±0.03 eV)

isomer: relative enthalpy (eV)
N=C(Cc1ccc(F)cc1)c1ccc(Cl)cc1: 0.000
Fc1ccc([C@@H]2N[C@@H]2c2ccc(Cl)cc2)cc1: 0.778
Fc1ccc(N2C[C@@H]2c2ccc(Cl)cc2)cc1: 0.973